Computed torsional energies of COC#CCC(F)(F)F (isolated molecules, the rest relaxed at each angle, atoms numbered as in the SMILES, hydrogens last, from a machine-learned potential, ±0.004 eV)

| C4-C5-C6-F7 angle (degrees) | energy (eV) |
| --- | --- |
| -120 | 0.169 |
| -60 | 0.000 |
| 0 | 0.169 |
| 60 | 0.000 |
| 120 | 0.169 |
| 180 | 0.000 |